# Electron affinities of radicals (calculated, gas phase, 298.15 K, ±1.7 kJ/mol)

radical      anion         electron affinity (kJ/mol)
O=C1C[C]1Cl  O=C1C[C-]1Cl  223
O=C1C[C]1O   O=C1C[C-]1O   156